Computed positions (Å), a relaxed molecule. Atoms in no particular order

atom x y z
H1 -3.750 1.690 -2.529
C2 -4.411 1.262 -1.773
H3 3.576 -0.858 3.867
C4 2.098 -0.663 1.010
H5 1.432 -1.957 -0.539
H6 -4.696 0.252 -2.070
C7 -2.643 0.570 -0.367
H8 0.866 -2.370 1.074
C9 -0.834 -0.817 -1.140
H10 3.110 0.670 3.059
H11 4.365 -0.351 2.343
C12 2.260 0.881 -0.759
H13 2.856 1.764 -0.976
O14 2.438 -1.111 2.231
H15 -5.300 1.877 -1.681
N16 2.628 -0.836 -2.713
C17 -2.060 0.595 0.904
C18 1.041 -1.541 0.390
C19 3.440 -0.357 2.915
H20 1.208 1.175 -0.775
C21 2.473 -0.071 -1.860
N22 2.658 0.381 0.545
O23 -3.801 1.268 -0.497
C24 -0.878 -0.082 1.137
H25 -0.355 -1.356 -1.947
H26 -2.553 1.151 1.689
H27 -0.436 -0.057 2.125
C28 -2.029 -0.139 -1.393
C29 -0.245 -0.801 0.117
H30 -2.455 -0.173 -2.382

Bonds of each atom but hydrogen, with their lengths:
C2: H1 1.092, H6 1.091, H15 1.085, O23 1.414
C4: O14 1.344, C18 1.507, N22 1.273
C7: C17 1.399, O23 1.358, C28 1.390
C9: H25 1.082, C28 1.397, C29 1.388
C12: H13 1.087, H20 1.092, C21 1.471, N22 1.452
O14: C4 1.344, C19 1.428
N16: C21 1.156
C17: C7 1.399, C24 1.382, H26 1.081
C18: C4 1.507, H5 1.090, H8 1.089, C29 1.509
C19: H3 1.084, H10 1.088, H11 1.088, O14 1.428
C21: C12 1.471, N16 1.156
N22: C4 1.273, C12 1.452
O23: C2 1.414, C7 1.358
C24: C17 1.382, H27 1.083, C29 1.399
C28: C7 1.390, C9 1.397, H30 1.077
C29: C9 1.388, C18 1.509, C24 1.399

Double bond: C4=N22
Triple bond: N16#C21
Aromatic bonds: C7:C17, C7:C28, C9:C28, C9:C29, C17:C24, C24:C29

SMILES: CO/C(Cc1ccc(OC)cc1)=N/CC#N

Atoms in the order of the SMILES: C19, O14, C4, C18, C29, C24, C17, C7, O23, C2, C28, C9, N22, C12, C21, N16